Computed tautomers (isolated molecules, 298.15 K, ±2 kJ/mol):

tautomer A	tautomer B	ΔH (A to B) (kJ/mol)	ΔG (A to B) (kJ/mol)
C=C(O)Nc1cc(Br)oc1C#N	CC(=O)Nc1cc(Br)oc1C#N	-102.4	-105.1
CC(O)=Nc1cc(Br)oc1C#N	CC(=O)Nc1cc(Br)oc1C#N	-48.7	-51.8
C=C(O)Nc1cc(C(C)C)c(F)o1	CC(=O)Nc1cc(C(C)C)c(F)o1	-101.6	-103.3
CC(=O)N=C1CC(C(C)C)=C(F)O1	CC(=O)Nc1cc(C(C)C)c(F)o1	-31.8	-35.2
CC(O)=Nc1cc(C(C)C)c(F)o1	CC(=O)Nc1cc(C(C)C)c(F)o1	-28.2	-32.3
C=C(O)N=C1CC(C(C)C)=C(F)O1	CC(=O)Nc1cc(C(C)C)c(F)o1	-105.0	-109.0